# Isomers, calculated (isolated molecules, 298.15 K)

## C5H8BNO4 (±0.009 eV)

isomer: enthalpy above the lowest of these (eV)
- COC(=O)/N=C/C=C/B(O)O: 0.000
- COC(=O)/N=C/C=C\B(O)O: 0.065
- COC(=O)/N=C\C=C\B(O)O: 0.073
- COC(=O)/N=C\C=C/B(O)O: 0.143

## C6H6F2O4 (±0.02 eV)

- O=C(O)[C@H]1C(=O)OC[C@@H]1C(F)F: 0.000
- O=C(O)/C=C/C(=O)OCC(F)F: 0.712
- O=C(O)C(=O)/C=C/[C@H](O)C(F)F: 1.251

## C11H15N3O3S (±0.012 eV)

- O=[N+]([O-])[C@H](c1ccoc1)[C@H]1CS[C@@H]2NCNC[C@H]12: 0.000
- O=[N+]([O-])[C@H](c1ccoc1)[C@@H]1CS[C@H]2NCNC[C@@H]12: 0.057
- O=[N+]([O-])[C@H](c1ccoc1)[C@H]1CS[C@H]2NCNC[C@H]12: 0.185
- O=[N+]([O-])[C@H](c1ccoc1)[C@@H]1CS[C@H]2NCNC[C@H]12: 0.211

## C11H17F3O (±0.011 eV)

- CC(C)(C)[C@H]1CCC(=O)[C@@H](C(F)(F)F)C1: 0.000
- CC(C)(C)[C@H]1CCC(=O)[C@H](C(F)(F)F)C1: 0.034

## C5H8FNO2 (±0.008 eV)

- O=C(O)[C@H]1CC[C@@H](F)N1: 0.000
- O=C(O)[C@H]1CC[C@H](F)N1: 0.002

## C9H12N4O3S (±0.012 eV)

- NC(=O)[C@H]1COS[C@@]1(NO)Nc1ccncc1: 0.000
- NC(=O)[C@H]1COS[C@]1(NO)Nc1ccncc1: 0.017